**Computed bond strengths (gas phase, 298.15 K, ±0.5 kcal/mol)**

CCC(O)C1CCC1

bond	radicals formed	bond dissociation enthalpy (kcal/mol)
C-C	[CH2]C (ethyl radical) + O[CH]C1CCC1	85.5
C-C	CC[CH]O + [CH]1CCC1	88.1
C-C	[CH3] (methyl radical) + [CH2]C(O)C1CCC1	90.5
C-H	CC[C](O)C1CCC1 + [H] (hydrogen atom)	94.3
C-O	CC[CH]C1CCC1 + [OH] (hydroxyl radical)	95.5
C-H	CCC(O)[C]1CCC1 + [H] (hydrogen atom)	99.5
C-H	C[CH]C(O)C1CCC1 + [H] (hydrogen atom)	99.5
C-H	CCC(O)C1[CH]CC1 + [H] (hydrogen atom)	100.1
C-H	CCC(O)C1C[CH]C1 + [H] (hydrogen atom)	100.8
C-H	[CH2]CC(O)C1CCC1 + [H] (hydrogen atom)	101.2
O-H	CCC([O])C1CCC1 + [H] (hydrogen atom)	105.9

CCC(O)C1CNCO1

bond	radicals formed	bond dissociation enthalpy (kcal/mol)
C-C	CC[CH]O + [CH]1CNCO1	85.3
C-C	[CH2]C (ethyl radical) + O[CH]C1CNCO1	85.7
C-C	[CH3] (methyl radical) + [CH2]C(O)C1CNCO1	90.6
N-H	CCC(O)C1C[N]CO1 + [H] (hydrogen atom)	93.3
C-H	CC[C](O)C1CNCO1 + [H] (hydrogen atom)	94.0
C-H	CCC(O)C1CN[CH]O1 + [H] (hydrogen atom)	94.3
C-H	CCC(O)[C]1CNCO1 + [H] (hydrogen atom)	94.9
C-H	CCC(O)C1[CH]NCO1 + [H] (hydrogen atom)	95.3
C-O	CC[CH]C1CNCO1 + [OH] (hydroxyl radical)	97.9
C-H	C[CH]C(O)C1CNCO1 + [H] (hydrogen atom)	100.0
C-H	[CH2]CC(O)C1CNCO1 + [H] (hydrogen atom)	101.4
O-H	CCC([O])C1CNCO1 + [H] (hydrogen atom)	107.8

CCC(O)Oc1nn[nH]n1

bond	radicals formed	bond dissociation enthalpy (kcal/mol)
C-O	CC[CH]O + [O]c1nn[nH]n1	79.7
C-C	[CH2]C (ethyl radical) + O[CH]Oc1nn[nH]n1	91.6
C-C	[CH3] (methyl radical) + [CH2]C(O)Oc1nn[nH]n1	92.4
C-H	CC[C](O)Oc1nn[nH]n1 + [H] (hydrogen atom)	97.8
C-H	C[CH]C(O)Oc1nn[nH]n1 + [H] (hydrogen atom)	100.7
C-H	[CH2]CC(O)Oc1nn[nH]n1 + [H] (hydrogen atom)	101.8
N-H	CCC(O)OC1=N[N]N=N1 + [H] (hydrogen atom)	101.8
C-O	CC[CH]Oc1nn[nH]n1 + [OH] (hydroxyl radical)	103.6
O-H	CCC([O])Oc1nn[nH]n1 + [H] (hydrogen atom)	108.9
C-O	CCC([O])O + [c]1nn[nH]n1	113.0

CCC(O)c1nc2c([nH]1)NCC2S(C)(=O)=O

bond	radicals formed	bond dissociation enthalpy (kcal/mol)
C-S	CCC(O)c1nc2c([nH]1)NC[CH]2 + C[S](=O)=O	63.0
C-S	CCC(O)c1nc2c([nH]1)NCC2[S](=O)=O + [CH3] (methyl radical)	67.5
C-C	[CH2]C (ethyl radical) + CS(=O)(=O)C1CNc2[nH]c([CH]O)nc21	74.8
N-H	CCC(O)c1nc2c([nH]1)[N]CC2S(C)(=O)=O + [H] (hydrogen atom)	76.3
N-H	CCC(O)C1=NC2=C([N]1)NCC2S(C)(=O)=O + [H] (hydrogen atom)	77.0
C-O	CC[CH]c1nc2c([nH]1)NCC2S(C)(=O)=O + [OH] (hydroxyl radical)	81.9
C-H	CC[C](O)c1nc2c([nH]1)NCC2S(C)(=O)=O + [H] (hydrogen atom)	82.1
C-H	CCC(O)c1nc2c([nH]1)NC[C]2S(C)(=O)=O + [H] (hydrogen atom)	88.0
C-C	[CH3] (methyl radical) + [CH2]C(O)c1nc2c([nH]1)NCC2S(C)(=O)=O	91.2
C-H	CCC(O)c1nc2c([nH]1)N[CH]C2S(C)(=O)=O + [H] (hydrogen atom)	93.4
C-H	C[CH]C(O)c1nc2c([nH]1)NCC2S(C)(=O)=O + [H] (hydrogen atom)	99.4
C-H	[CH2]CC(O)c1nc2c([nH]1)NCC2S(C)(=O)=O + [H] (hydrogen atom)	100.7
C-H	[CH2]S(=O)(=O)C1CNc2[nH]c(C(O)CC)nc21 + [H] (hydrogen atom)	104.2
O-H	CCC([O])c1nc2c([nH]1)NCC2S(C)(=O)=O + [H] (hydrogen atom)	105.6
C-C	CC[CH]O + CS(=O)(=O)C1CNc2[nH][c]nc21	107.6